## Computed reaction enthalpies from bond strengths (gas phase, 298.15 K, bond dissociation enthalpies in kcal/mol, ±0.6 kcal/mol)

CCc1cocc1C(=O)OC + hydrogen chloride (Cl) → CCc1c(C(=O)OC)coc1Cl + hydrogen ([H][H]); broken C-H in CCc1cocc1C(=O)OC 120.5, Cl-H in hydrogen chloride (Cl) 103.0; formed C-Cl in CCc1c(C(=O)OC)coc1Cl 102.3, H-H in hydrogen ([H][H]) 104.1; ΔH 223.5 - 206.4 = 17.1 kcal/mol

CCCC=CC(=O)CC=O + methane (C) → ethane (CC) + CCC=CC(=O)CC=O; broken C-C in CCCC=CC(=O)CC=O 90.3, C-H in methane (C) 104.7; formed C-C in ethane (CC) 90.0, C-H in CCC=CC(=O)CC=O 102.1; ΔH 195.0 - 192.1 = 2.9 kcal/mol

C[Si](C)(C)c1cccc(OP(=O)(O)O)c1 + hydrogen ([H][H]) → trimethylsilylbenzene (C[Si](C)(C)c1ccccc1) + phosphoric acid (O=P(O)(O)O); broken C-O in C[Si](C)(C)c1cccc(OP(=O)(O)O)c1 106.5, H-H in hydrogen ([H][H]) 104.1; formed C-H in trimethylsilylbenzene (C[Si](C)(C)c1ccccc1) 112.1, O-H in phosphoric acid (O=P(O)(O)O) 114.7; ΔH 210.6 - 226.8 = -16.2 kcal/mol

CSc1ncc[nH]1 + chlorine (ClCl) → hydrogen chloride (Cl) + CSc1nc(Cl)c[nH]1; broken H-C in CSc1ncc[nH]1 117.7, Cl-Cl in chlorine (ClCl) 57.8; formed H-Cl in hydrogen chloride (Cl) 103.0, C-Cl in CSc1nc(Cl)c[nH]1 100.2; ΔH 175.5 - 203.2 = -27.7 kcal/mol

O=C(O)C=Cc1ccc(F)cc1 + ammonia (N) → hydroxylamine (NO) + O=CC=Cc1ccc(F)cc1; broken O-C in O=C(O)C=Cc1ccc(F)cc1 108.7, N-H in ammonia (N) 107.2; formed O-N in hydroxylamine (NO) 63.6, C-H in O=CC=Cc1ccc(F)cc1 90.5; ΔH 215.9 - 154.1 = 61.8 kcal/mol

Oc1ccc(F)c(C2CC2)c1 + chlorine (ClCl) → Oc1cc(Cl)c(F)c(C2CC2)c1 + hydrogen chloride (Cl); broken C-H in Oc1ccc(F)c(C2CC2)c1 115.0, Cl-Cl in chlorine (ClCl) 57.8; formed C-Cl in Oc1cc(Cl)c(F)c(C2CC2)c1 96.4, H-Cl in hydrogen chloride (Cl) 103.0; ΔH 172.8 - 199.4 = -26.6 kcal/mol